Distorted molecules: calculated positions (Å) and forces (eV/Å, ±0.009); atoms in the order of the SMILES, hydrogens last

O=C(/C=C\C1CC1)Cc1ccc(Cl)cc1:

Energy above the relaxed shape: 2.110 eV

atom x y z Fx Fy Fz
O1 0.863 2.018 -0.088 -0.721 5.374 2.150
C2 0.855 0.970 -0.558 1.272 -7.043 -2.685
C3 -0.278 0.184 -1.198 -1.240 6.613 2.054
C4 -1.474 0.786 -1.371 -1.315 0.227 0.280
C5 -1.954 2.171 -0.945 -2.922 -2.967 -2.353
C6 -3.024 2.814 -1.893 2.532 2.272 7.189
C7 -3.445 2.267 -0.526 0.403 -0.310 -0.966
C8 2.167 0.103 -0.512 -1.647 -0.863 0.368
C9 1.893 -1.061 0.485 1.215 3.743 -0.156
C10 1.769 -0.731 1.806 -1.746 2.098 2.935
C11 1.499 -1.684 2.788 1.050 -3.232 -0.843
C12 1.579 -3.086 2.352 0.096 3.223 -1.560
Cl13 1.255 -4.295 3.472 -0.062 -0.931 0.597
C14 1.831 -3.373 0.951 -1.445 -2.160 5.364
C15 1.927 -2.351 0.127 1.034 -0.275 -4.961
H16 -0.112 -0.713 -1.545 0.939 -4.558 -1.589
H17 -2.300 0.185 -1.825 0.751 0.480 0.201
H18 -1.296 2.790 -0.487 1.755 1.701 1.159
H19 -2.968 3.870 -1.942 0.139 0.819 -0.105
H20 -3.366 2.394 -2.675 -1.975 -3.297 -5.337
H21 -3.731 2.948 0.275 0.262 -0.171 -0.330
H22 -4.048 1.346 -0.581 0.525 0.473 0.207
H23 2.334 -0.406 -1.462 0.266 0.516 -0.193
H24 2.944 0.797 -0.209 0.320 -0.393 0.019
H25 1.625 0.348 2.190 0.673 -1.608 -1.107
H26 1.399 -1.517 3.868 -0.149 0.286 -0.693
H27 1.778 -4.420 0.724 0.297 -0.163 -0.620
H28 2.128 -2.568 -0.954 -0.308 0.145 0.973

COC(=O)[C@H]1N[C@H]1c1ccncc1:

Energy above the relaxed shape: 5.473 eV

atom x y z Fx Fy Fz
C1 0.251 -3.409 0.214 -6.844 0.349 3.108
O2 0.651 -2.445 -0.544 5.429 4.409 -5.173
C3 -0.036 -1.453 -1.103 -5.445 -2.077 5.245
O4 -1.254 -1.452 -0.797 1.882 0.388 -1.489
C5 0.533 -0.335 -1.829 2.482 -7.668 -3.451
N6 -0.402 0.436 -2.445 4.940 2.747 -2.833
C7 0.822 0.913 -1.391 -11.165 -3.144 8.568
C8 0.221 1.330 -0.020 0.207 1.085 1.249
C9 -1.149 1.313 0.396 3.154 1.188 0.228
C10 -1.466 1.825 1.638 4.366 -0.487 -0.761
N11 -0.456 2.200 2.486 -8.639 0.204 2.521
C12 0.720 2.176 2.150 4.957 0.957 1.916
C13 1.139 1.847 0.969 -0.401 -3.586 -7.971
H14 0.925 -4.086 0.429 3.988 -2.842 0.832
H15 -0.157 -2.964 1.139 0.242 -0.398 0.134
H16 -0.602 -3.955 -0.153 -0.542 -0.180 -0.662
H17 1.338 -0.825 -2.480 -0.958 0.826 0.218
H18 -1.308 0.476 -2.187 -3.112 -0.209 2.252
H19 1.342 1.507 -1.794 7.674 7.738 -5.554
H20 -1.875 1.131 -0.286 -2.166 -0.974 -1.686
H21 -2.453 1.813 1.890 -2.303 0.432 1.353
H22 1.478 2.420 2.852 0.413 0.476 1.011
H23 2.070 1.657 0.510 1.842 0.765 0.948

CN(C)[C@H]1C(=O)NC(=O)[C@@H]1Oc1ccccc1:

Energy above the relaxed shape: 5.829 eV

atom x y z Fx Fy Fz
C1 -2.672 0.106 -1.145 -5.823 -2.650 -2.009
N2 -1.366 0.417 -1.205 3.084 1.885 -3.436
C3 -1.109 1.330 -2.442 2.624 1.173 3.383
C4 -0.838 0.924 -0.029 0.127 -0.165 3.259
C5 -1.768 1.967 0.679 2.163 5.561 -4.737
O6 -1.929 3.179 0.189 0.023 -5.093 2.394
N7 -2.168 1.466 1.814 -2.336 0.207 2.640
C8 -1.703 0.155 2.120 -1.894 2.913 5.861
O9 -1.958 -0.313 3.224 0.160 -0.217 -1.917
C10 -0.749 -0.212 1.170 6.034 7.422 -1.669
O11 0.614 -0.233 1.683 -2.439 1.119 1.890
C12 1.671 -0.772 1.013 -7.467 -0.061 -3.862
C13 1.382 -1.282 -0.300 5.123 -0.241 -2.676
C14 2.718 -1.729 -1.070 -3.342 1.419 7.175
C15 3.899 -1.919 -0.209 -6.920 2.277 -2.720
C16 3.818 -1.459 1.024 3.986 2.069 5.979
C17 2.754 -0.775 1.700 5.793 -2.841 -1.787
H18 -2.915 -0.658 -0.339 0.208 0.974 -0.789
H19 -2.959 -0.438 -2.174 0.449 0.899 2.187
H20 -3.454 0.955 -1.123 1.165 -0.766 0.428
H21 -1.423 0.809 -3.291 -0.325 -0.697 -1.269
H22 0.032 1.578 -2.425 -1.901 -0.854 -0.360
H23 -1.553 2.349 -2.351 -0.298 -0.923 0.077
H24 0.185 1.303 -0.175 -0.525 0.079 0.124
H25 -2.772 2.035 2.474 1.013 -1.282 -1.057
H26 -0.952 -1.044 0.846 -1.993 -8.914 -3.805
H27 0.429 -1.137 -0.906 1.406 -0.152 1.208
H28 2.572 -2.022 -2.029 0.126 -0.946 -2.713
H29 4.576 -2.439 -0.661 4.697 -2.574 -1.889
H30 4.853 -1.425 1.729 -2.751 -0.618 -2.061
H31 2.897 -0.615 2.699 -0.165 0.997 2.152

C=Cc1cccnc1OS(=O)(=O)O:

Energy above the relaxed shape: 1.624 eV

atom x y z Fx Fy Fz
C1 1.756 -1.398 -2.401 -2.499 -2.885 5.019
C2 1.070 -1.337 -1.157 1.629 -0.311 -4.081
C3 0.629 -0.122 -0.531 6.091 1.841 -3.807
C4 1.404 1.111 -0.768 -3.048 -0.631 2.958
C5 0.947 2.233 -0.036 3.222 1.110 -2.782
C6 -0.173 2.235 0.712 -1.797 -2.530 0.536
N7 -0.890 1.091 0.833 0.682 -0.158 -0.480
C8 -0.420 -0.047 0.208 -5.138 2.430 4.330
O9 -1.204 -1.165 0.369 0.551 -0.009 -1.956
S10 -2.028 -1.445 1.654 6.032 8.050 5.831
O11 -2.713 -2.554 1.430 -4.176 -6.649 -1.340
O12 -1.072 -1.265 2.760 -1.809 -1.098 -2.133
O13 -2.976 -0.226 1.758 -0.297 0.958 -0.781
H14 1.947 -2.424 -2.730 0.153 0.701 -0.290
H15 2.108 -0.569 -2.868 0.886 2.136 -1.527
H16 0.725 -2.255 -0.759 -0.213 -0.700 0.408
H17 2.328 1.094 -1.280 0.551 0.020 -0.559
H18 1.479 3.205 -0.174 -0.322 -0.977 0.255
H19 -0.512 3.102 1.235 -0.282 0.262 0.216
H20 -2.440 0.640 1.600 -0.217 -1.563 0.185

[SiH3][C@H]1N[C@@H]1[C@H]1CO1:

Energy above the relaxed shape: 0.248 eV

atom x y z Fx Fy Fz
Si1 -0.499 0.747 -2.382 -0.377 -0.271 -0.370
C2 0.308 0.455 -0.751 0.435 -0.656 1.209
N3 0.247 1.589 0.190 -2.904 0.850 -1.845
C4 -0.548 0.437 0.518 1.506 -1.161 -0.378
C5 -0.059 -0.414 1.665 -0.048 -0.878 -0.562
C6 0.423 -1.826 1.492 -0.383 1.316 -0.125
O7 1.323 -0.732 1.734 0.080 0.137 -0.244
H8 0.301 1.656 -3.209 0.116 0.034 -0.134
H9 -1.830 1.364 -2.162 0.128 -0.057 0.056
H10 -0.708 -0.556 -3.101 0.130 0.369 0.197
H11 1.241 -0.141 -0.643 -0.819 0.303 -0.250
H12 1.021 1.627 0.746 2.607 0.003 1.709
H13 -1.619 0.503 0.445 -0.249 0.281 -0.045
H14 -0.479 -0.121 2.602 -0.196 -0.020 0.647
H15 0.357 -2.535 2.308 -0.064 -0.008 -0.172
H16 0.440 -2.169 0.460 0.039 -0.243 0.306

O=C[C@H](/C=C\[C@@H]1CO1)c1ccc([N+](=O)[O-])cc1:

Energy above the relaxed shape: 1.050 eV

atom x y z Fx Fy Fz
O1 1.124 -3.169 1.789 0.116 -0.904 0.341
C2 0.154 -2.532 1.464 1.215 0.307 1.059
C3 0.258 -1.557 0.373 -7.217 -1.768 -4.018
C4 1.334 -1.696 -0.571 2.443 0.170 0.208
C5 1.421 -1.670 -1.903 -0.374 0.020 0.103
C6 0.332 -1.542 -2.897 -0.009 0.033 -0.022
C7 -0.260 -0.238 -3.224 -0.015 -0.006 -0.001
O8 -0.984 -1.204 -2.456 0.015 0.017 -0.004
C9 -0.156 -0.203 0.756 0.955 1.244 1.025
C10 -1.217 0.553 0.257 -0.007 -0.309 -0.186
C11 -1.423 1.856 0.694 0.071 -0.055 0.058
C12 -0.555 2.383 1.636 -0.001 -0.033 0.011
N13 -0.768 3.758 2.105 0.000 0.040 -0.002
O14 -0.004 4.192 2.954 -0.002 -0.007 -0.005
O15 -1.696 4.386 1.616 0.007 -0.022 -0.001
C16 0.503 1.655 2.158 0.065 0.045 0.108
C17 0.695 0.356 1.711 -0.170 0.710 0.227
H18 -0.771 -2.564 2.066 -0.088 0.010 -0.341
H19 -0.787 -1.915 -0.325 2.494 0.695 1.787
H20 2.255 -1.784 -0.007 0.534 -0.106 -0.399
H21 2.407 -1.751 -2.348 -0.021 -0.076 0.068
H22 0.344 -2.282 -3.690 0.004 0.004 0.017
H23 -0.651 -0.062 -4.217 0.003 -0.005 0.004
H24 0.064 0.630 -2.664 0.003 0.004 0.004
H25 -1.872 0.122 -0.486 0.004 -0.023 -0.014
H26 -2.236 2.458 0.320 -0.015 -0.012 -0.007
H27 1.149 2.105 2.896 -0.005 0.022 0.006
H28 1.516 -0.226 2.109 -0.004 0.001 -0.023

O=[N+]([O-])[C@H]1N[C@H]1CO:

Energy above the relaxed shape: 0.184 eV

atom x y z Fx Fy Fz
O1 -1.218 2.552 0.510 0.177 2.271 -0.577
N2 -0.997 1.415 0.778 1.414 -0.947 0.275
O3 -1.845 0.603 1.021 -1.152 -1.650 0.494
C4 0.443 0.962 0.817 -0.508 0.756 -0.685
N5 0.739 -0.334 1.290 -1.520 -1.335 0.355
C6 0.833 -0.081 -0.165 0.511 0.242 0.164
C7 -0.093 -0.685 -1.170 -0.200 -1.557 0.953
O8 0.344 -2.032 -1.525 -0.194 1.694 -0.819
H9 1.075 1.791 1.066 0.078 0.225 0.095
H10 -0.194 -0.794 1.474 1.188 0.490 -0.078
H11 1.863 -0.039 -0.477 0.154 0.059 -0.166
H12 -0.096 -0.104 -2.071 0.062 0.099 -0.499
H13 -1.103 -0.713 -0.742 0.119 -0.039 -0.336
H14 0.310 -2.597 -0.770 -0.128 -0.310 0.823

Br[C@H]1C[C@@H]1/C=C/C1CCC1:

Energy above the relaxed shape: 0.281 eV

atom x y z Fx Fy Fz
Br1 4.313 0.967 2.488 3.774 1.199 1.310
C2 2.727 0.452 1.936 -2.866 -1.028 -1.012
C3 1.506 1.080 2.520 -0.303 -0.107 -0.125
C4 1.894 1.376 1.094 -0.256 -0.058 -0.080
C5 1.155 0.822 -0.063 -0.112 0.015 0.055
C6 -0.054 0.256 -0.015 0.052 0.028 -0.032
C7 -0.762 -0.319 -1.186 -0.018 0.000 0.005
C8 -2.232 0.103 -1.445 0.005 0.007 0.014
C9 -2.530 -1.346 -1.882 -0.029 -0.031 0.014
C10 -1.271 -1.782 -1.104 -0.018 -0.010 0.029
H11 2.713 -0.600 1.702 -0.333 -0.031 -0.102
H12 0.664 0.430 2.711 -0.026 0.045 -0.031
H13 1.651 1.871 3.238 0.044 -0.010 0.042
H14 2.340 2.350 0.937 0.033 -0.036 -0.009
H15 1.666 0.880 -1.018 0.014 0.000 -0.027
H16 -0.582 0.204 0.933 -0.009 0.006 0.018
H17 -0.170 -0.183 -2.092 0.010 -0.001 -0.011
H18 -2.729 0.340 -0.504 0.003 -0.001 -0.002
H19 -2.408 0.909 -2.154 -0.002 0.006 -0.005
H20 -3.484 -1.780 -1.591 0.024 0.012 -0.011
H21 -2.394 -1.472 -2.954 0.004 0.001 -0.019
H22 -1.516 -2.042 -0.073 0.002 0.008 -0.015
H23 -0.638 -2.559 -1.526 0.006 -0.013 -0.005